**Electron affinities of radicals, computed (isolated molecules, 298.15 K, ±2 kJ/mol)**

radical: anion | electron affinity (kJ/mol)
[C]#CC1CCC([N+](=O)[O-])C1: [C-]#CC1CCC([N+](=O)[O-])C1 | 323